## Computed proton affinities (gas phase, 298.15 K, ±2 kJ/mol)

### NCN1CCOC(F)C1

| ion formed | atom | proton affinity (kJ/mol) |
| --- | --- | --- |
| NC[NH+]1CCOC(F)C1 | N | 949.1 |
| [NH3+]CN1CCOC(F)C1 | N | 908.1 |

### CC(=O)Nc1ncns1

| ion formed | atom | proton affinity (kJ/mol) |
| --- | --- | --- |
| CC(=O)Nc1nc[nH+]s1 | N | 907.0 |
| CC(=O)Nc1[nH+]cns1 | N | 888.0 |
| CC(=[OH+])Nc1ncns1 | O | 859.0 |